**Geometry and vibrations (calculated, isolated molecules, Å, at the energy minimum)**

C[Si](C)(C)[C@@H]1C=CCC[C@H]1[N+](=O)[O-], C9H17NO2Si:

30
C[Si](C)(C)[C@@H]1C=CCC[C@H]1[N+](=O)[O-]
H -2.6340 -2.4703 -0.5600
C 1.8352 2.1213 -0.3495
H -2.1456 1.6099 -0.3694
N 1.7136 -0.3526 1.6959
H -1.3133 3.1564 -0.5348
Si 0.2586 1.2820 -0.8880
C 0.2563 -0.5342 -0.3183
H 0.6715 -2.7987 1.1373
H -0.8064 0.9169 -3.1127
H 1.8662 3.1359 -0.7511
H -1.1348 2.2210 0.9431
H 1.9180 2.1949 0.7352
C -0.9661 -1.2425 -0.8365
H 1.1481 -1.0015 -0.7512
C -1.7493 -2.0415 -0.1064
H 0.2442 2.3278 -3.1184
C 0.1465 1.3045 -2.7521
H -1.2269 -1.0670 -1.8735
H -0.3110 0.0181 1.7127
C 0.3358 -0.6906 1.1977
H 2.7139 1.5893 -0.7163
C -1.4438 -2.4095 1.3155
H 0.1838 -2.1992 2.7292
C -1.2214 2.1429 -0.1417
H -1.6389 -3.4715 1.4695
O 1.7915 0.3798 2.6722
C 0.0089 -2.1055 1.6571
H 0.9449 0.7147 -3.2050
O 2.6669 -0.8553 1.1223
H -2.1124 -1.8756 1.9971

Frequencies (harmonic, cm-1): 15, 54, 60, 109, 122, 142, 154, 166, 176, 191, 205, 215, 228, 268, 294, 325, 353, 407, 495, 534, 617, 665, 681, 700, 702, 703, 725, 737, 769, 780, 799, 864, 865, 876, 882, 911, 952, 979, 1000, 1024, 1055, 1096, 1122, 1152, 1207, 1229, 1250, 1288, 1291, 1293, 1301, 1321, 1369, 1375, 1382, 1410, 1427, 1457, 1461, 1464, 1470, 1473, 1480, 1486, 1500, 1606, 1690, 3020, 3024, 3027, 3029, 3029, 3050, 3076, 3092, 3108, 3109, 3110, 3111, 3113, 3116, 3119, 3154, 3177
Zero-point energy: 657 kJ/mol
Entropy at 298.15 K (vibrations below 60 cm^-1 counted as 60): 519.9 J/(mol K)
Rotational constants (GHz): 0.831, 0.659, 0.455

CC(=O)c1nc(Cc2ccccc2)cs1, C12H11NOS:

26
CC(=O)c1nc(Cc2ccccc2)cs1
C -1.3120 -0.6863 1.1119
H 0.0553 -2.0945 1.9743
H -2.6148 -0.1968 4.7337
H 3.2878 0.4101 -5.0116
C -2.3491 0.2060 1.3786
O 3.6852 1.9445 -3.0402
H -2.7926 0.7642 0.5639
C 1.9323 0.9215 -1.8835
N 0.9760 0.0348 -1.8012
H 1.5406 0.4614 -4.6519
H -3.6250 1.0762 2.8665
C -0.7503 -1.3984 2.1709
C 0.8676 1.0585 0.2602
C 2.5297 0.2338 -4.2557
C -2.8168 0.3841 2.6761
H 2.5142 -0.8117 -3.9544
H -1.5618 -0.6687 -1.0156
C -1.2154 -1.2247 3.4696
H -0.7724 -1.7872 4.2793
C -0.7717 -0.8395 -0.2823
C 2.8055 1.1090 -3.0694
S 2.1503 1.9002 -0.4851
H -0.4152 -1.8586 -0.4406
C -2.2498 -0.3309 3.7254
C 0.3593 0.1029 -0.5794
H 0.5429 1.2901 1.2606

Frequencies (harmonic, cm-1): 20, 29, 55, 59, 105, 128, 146, 225, 234, 272, 332, 342, 410, 471, 474, 482, 576, 602, 610, 629, 644, 655, 713, 731, 778, 785, 843, 861, 893, 933, 943, 948, 978, 989, 1007, 1020, 1044, 1050, 1085, 1100, 1166, 1172, 1199, 1199, 1230, 1277, 1312, 1333, 1362, 1379, 1402, 1466, 1475, 1479, 1487, 1488, 1535, 1550, 1634, 1656, 1748, 3046, 3057, 3087, 3131, 3172, 3172, 3173, 3187, 3197, 3208, 3251
Zero-point energy: 529 kJ/mol
Entropy at 298.15 K (vibrations below 60 cm^-1 counted as 60): 493.1 J/(mol K)
Rotational constants (GHz): 1.656, 0.239, 0.226

COC[C@@H](CNO)c1nncs1, C6H11N3O2S:

23
COC[C@@H](CNO)c1nncs1
C -0.0524 -0.8324 1.1109
C -0.5836 1.4145 0.0927
C 2.6681 -0.4442 -2.5250
N -0.5311 2.1512 -1.1637
S 2.4089 -0.2144 -0.8429
H -0.0303 -1.0580 3.7095
H 0.0843 -1.8993 0.8951
H -1.2639 -0.4883 -0.6103
O -1.1250 -0.6431 1.9990
H -0.7511 3.1229 -0.9817
N 0.4590 -0.4486 -2.4564
H -1.5315 1.5305 0.6213
H -1.8001 -1.1772 3.8263
H 0.8801 -0.4626 1.5632
H 3.6536 -0.5059 -2.9564
H -0.8776 -2.4453 2.9886
N 1.5841 -0.5480 -3.2298
C -0.9414 -1.3725 3.1918
H -1.2006 1.1430 -2.6154
C 0.7200 -0.2749 -1.1916
O -1.6348 1.7185 -1.9730
H 0.2208 1.8115 0.7186
C -0.3555 -0.0774 -0.1709

Frequencies (harmonic, cm-1): 44, 66, 88, 90, 98, 147, 166, 218, 246, 287, 319, 326, 400, 487, 504, 531, 590, 636, 654, 701, 783, 824, 851, 894, 913, 973, 1011, 1041, 1048, 1081, 1128, 1154, 1176, 1190, 1215, 1240, 1248, 1266, 1284, 1321, 1348, 1362, 1423, 1431, 1452, 1482, 1484, 1501, 1509, 1511, 1516, 1527, 2954, 2999, 3008, 3025, 3057, 3078, 3099, 3148, 3247, 3514, 3736
Zero-point energy: 482 kJ/mol
Entropy at 298.15 K (vibrations below 60 cm^-1 counted as 60): 468.2 J/(mol K)
Rotational constants (GHz): 1.092, 0.589, 0.437

CNc1cc([C@@H](N)/C=N/O)c([P@@](C)CSC)nn1, C10H18N5OPS:

36
CNc1cc([C@@H](N)/C=N/O)c([P@@](C)CSC)nn1
S 1.0179 -2.1988 -1.9995
C 1.0235 1.3925 0.9178
H 2.0923 -2.0959 2.0590
C -2.9941 -0.2125 -1.9105
N -0.8238 1.5255 -1.0986
P -1.6377 -1.0566 -1.0164
N -0.9495 -1.7360 3.1354
H -2.6226 0.5475 -2.5933
H 0.2215 -0.0619 3.4120
H -1.0935 -2.1584 -3.1340
H 2.2866 3.6161 1.0015
N 1.9474 -1.2377 1.5413
H 2.3434 -1.3772 0.6178
H -0.2611 -3.6874 -0.5881
C 0.4437 -3.8015 -1.4093
H 1.9708 5.6621 -0.0011
N 1.4374 3.7255 0.4786
H -2.0345 -2.1578 4.5865
C 0.2922 0.2754 0.6141
H 1.7843 1.3636 1.6870
H 1.3193 -4.3455 -1.0626
C 0.5083 -1.0063 1.3922
O -1.3888 -1.4642 4.4368
C -0.6530 0.3888 -0.4342
C 0.7726 2.5683 0.1870
N -0.1261 2.6230 -0.7973
H -0.3354 -0.5595 -3.0294
H -3.6591 0.2576 -1.1879
C -0.5650 -1.4693 -2.4720
H -0.0159 -1.8201 0.8890
H -3.5597 -0.9704 -2.4527
C 1.3550 4.8668 -0.4115
H 1.6920 4.6270 -1.4212
H -0.0229 -4.3586 -2.2194
H 0.3267 5.2103 -0.4772
C -0.0922 -0.8742 2.7601

Frequencies (harmonic, cm-1): 22, 28, 42, 51, 68, 91, 106, 120, 128, 139, 153, 159, 168, 178, 200, 207, 234, 238, 259, 278, 292, 317, 337, 356, 373, 404, 408, 439, 449, 507, 526, 588, 642, 662, 681, 689, 722, 724, 768, 782, 787, 815, 900, 907, 911, 911, 950, 956, 978, 986, 992, 1059, 1069, 1108, 1131, 1134, 1157, 1159, 1169, 1188, 1204, 1255, 1270, 1285, 1320, 1341, 1342, 1357, 1389, 1427, 1437, 1448, 1459, 1471, 1474, 1474, 1487, 1495, 1511, 1536, 1591, 1641, 1656, 1700, 3029, 3037, 3040, 3040, 3061, 3097, 3116, 3124, 3127, 3127, 3143, 3146, 3152, 3182, 3478, 3568, 3651, 3844
Zero-point energy: 756 kJ/mol
Entropy at 298.15 K (vibrations below 60 cm^-1 counted as 60): 636.8 J/(mol K)
Rotational constants (GHz): 0.343, 0.271, 0.205

CNc1cc([C@@H](N)/C=N\O)c([P@@](C)CSC)nn1, C10H18N5OPS:

36
CNc1cc([C@@H](N)/C=N\O)c([P@@](C)CSC)nn1
H -1.7730 -1.3353 1.9128
C -0.6371 -0.4287 0.3520
C 3.5983 -1.1680 -1.3506
C -0.2670 -1.7200 -0.3364
S 3.1283 -0.1718 0.0755
H -2.9986 0.0946 3.4173
C 2.4676 1.2762 -0.7764
H 0.3991 -3.9504 -3.0786
C -1.4131 -0.4131 1.4769
H -2.0799 -1.4025 -1.6468
H 0.7596 -1.6269 -0.6979
H 0.2486 -2.7760 1.3196
H 4.0212 -2.0922 -0.9637
C 0.4878 2.6406 -2.2020
O 0.3251 -3.4152 -2.2855
C -2.9394 2.1833 3.6896
H -2.0993 2.8384 3.9010
H -3.4930 2.0051 4.6074
C -1.7171 0.8380 2.0518
H -3.5824 2.6882 2.9669
C -0.1979 0.8245 -0.1468
N -2.4566 0.9091 3.1969
H 0.5496 3.3563 -1.3858
H 3.2037 1.6381 -1.4975
H 2.3165 2.0451 -0.0167
C -1.1453 -1.9384 -1.5435
N -0.8958 -2.7474 -2.4967
N -1.2838 1.9909 1.5426
H -0.2026 -3.7018 0.0639
N -0.4328 -2.8574 0.5729
H 4.3522 -0.6520 -1.9422
H 1.1890 2.9032 -2.9941
H 2.7347 -1.4002 -1.9711
H -0.5187 2.6633 -2.6168
P 0.8679 0.9374 -1.6462
N -0.5159 1.9650 0.4481

Frequencies (harmonic, cm-1): 22, 30, 37, 50, 72, 75, 100, 120, 131, 137, 151, 162, 171, 179, 202, 217, 237, 241, 255, 281, 302, 314, 328, 360, 366, 406, 426, 470, 473, 526, 575, 635, 661, 673, 675, 714, 722, 723, 768, 781, 807, 818, 872, 900, 906, 912, 923, 935, 977, 981, 988, 1029, 1066, 1106, 1134, 1145, 1156, 1160, 1172, 1188, 1199, 1243, 1293, 1314, 1319, 1340, 1345, 1359, 1374, 1409, 1426, 1436, 1460, 1470, 1471, 1475, 1487, 1494, 1513, 1538, 1593, 1644, 1659, 1700, 3029, 3036, 3039, 3040, 3047, 3097, 3115, 3127, 3127, 3142, 3145, 3152, 3186, 3190, 3484, 3573, 3655, 3842
Zero-point energy: 757 kJ/mol
Entropy at 298.15 K (vibrations below 60 cm^-1 counted as 60): 635.0 J/(mol K)
Rotational constants (GHz): 0.416, 0.256, 0.206

N[C@@H](CO)C(=O)NCCO, C5H12N2O3:

22
N[C@@H](CO)C(=O)NCCO
H -1.6270 1.5524 0.5798
H 1.4766 0.3333 0.3401
N 0.4216 2.1754 0.4733
O -1.3119 3.1312 -1.4705
H 1.1413 -2.2325 -0.7915
H 0.7002 -2.2173 2.2002
H -1.8397 1.1381 -1.7930
H -0.1202 1.5317 -2.0498
H -1.0022 -2.6113 0.5226
O -0.4550 -3.3284 0.8780
H -1.4741 3.3885 -2.3788
N 0.8432 -0.4481 0.2646
C 1.3474 -1.8124 0.1948
C -0.4358 -0.1109 0.0549
H 1.4712 -3.5814 1.3849
O -1.3507 -0.9131 -0.1169
C 0.7738 -2.7549 1.2477
H 0.3355 3.1114 0.0972
H 2.4268 -1.7452 0.3196
C -1.0050 1.7438 -1.4415
C -0.7126 1.3864 0.0041
H 0.3967 2.2633 1.4802

Frequencies (harmonic, cm-1): 36, 57, 99, 123, 171, 187, 227, 248, 289, 306, 343, 390, 436, 504, 552, 640, 660, 694, 766, 809, 901, 914, 964, 987, 1041, 1086, 1102, 1118, 1136, 1145, 1215, 1247, 1261, 1282, 1304, 1314, 1362, 1382, 1385, 1403, 1457, 1480, 1494, 1511, 1523, 1581, 1666, 1722, 2995, 3016, 3043, 3047, 3082, 3097, 3112, 3508, 3579, 3587, 3647, 3862
Zero-point energy: 497 kJ/mol
Entropy at 298.15 K (vibrations below 60 cm^-1 counted as 60): 437.2 J/(mol K)
Rotational constants (GHz): 3.151, 0.627, 0.568